## Calculated isomers (isolated molecules, 298.15 K)

### C10H12N6O2S2 (±0.013 eV)

isomer	ΔH relative to the lowest isomer listed (eV)
O=C(N[C@H]1CNCN1)c1nnsc1[C@@H](O)c1cncs1	0.000
O=C(N[C@H]1CNCN1)c1nnsc1[C@H](O)c1cncs1	0.043

### C8H9N3O4 (±0.03 eV)

isomer	ΔH relative to the lowest isomer listed (eV)
Nc1ccc([C@H](N[N+](=O)[O-])C(=O)O)cc1	0.000
CONC(=O)Nc1ccc([N+](=O)[O-])cc1	1.338
CC(=O)[C@H]1c2nonc2[C@H](O)[C@@H]1/C=N/O	1.886
Cc1ncc([N+](=O)[O-])cc1/C=N/OCO	2.096
N[C@H](C[N+](=O)[O-])c1ccc([N+](=O)[O-])cc1	2.792
CN(Cc1ccc([N+](=O)[O-])cc1)[N+](=O)[O-]	3.516

### C11H17N (±0.02 eV)

isomer	ΔH relative to the lowest isomer listed (eV)
CCc1cccc(CCCN)c1	0.000
CCc1cccc(CN(C)C)c1	0.451

### C3H4ClNO3 (±0.016 eV)

isomer	ΔH relative to the lowest isomer listed (eV)
O=CN(CCl)C(=O)O	0.000
O=C(O)C/C(Cl)=N/O	1.848
O=C(O)N(Cl)[C@H]1CO1	2.659
O=C(CCl)C[N+](=O)[O-]	3.812
O=C[C@H](Cl)C[N+](=O)[O-]	3.875
O=[N+]([O-])[C@H](O)/C=C/Cl	4.145
O=[N+]([O-])/C=C/OCCl	4.573
O=[N+]([O-])CO/C=C\Cl	4.700

### C8H14O2 (±0.009 eV)

isomer	ΔH relative to the lowest isomer listed (eV)
C=CO[C@H](/C=C/CC)CO	0.000
C=CO[C@H](/C=C\CC)CO	0.080

### C15H9F3N2O2S (±0.04 eV)

isomer	ΔH relative to the lowest isomer listed (eV)
O=C(Nc1ccsc1C(F)(F)F)Oc1ccc2ncccc2c1	0.000
O=C(Nc1ccc2cccc(F)c2c1)c1scnc1OC(F)F	0.155

### C12H10O (±0.01 eV)

isomer	ΔH relative to the lowest isomer listed (eV)
C#Cc1cccc(/C=C/CC=O)c1	0.000
C#Cc1cccc(/C=C\CC=O)c1	0.071

### C7H12O2S (±0.009 eV)

isomer	ΔH relative to the lowest isomer listed (eV)
CC(C)COC(=O)/C=C\S	0.000
CC(C)COC(=O)/C=C/S	0.072